Electron affinities of radicals (calculated, gas phase, 298.15 K, ±0.5 kcal/mol)

| radical | anion | electron affinity (kcal/mol) |
| --- | --- | --- |
| C1CC[N]OCC1 | C1CC[N-]OCC1 | 15.8 |
| C1CCOC(OC2CC[N]C2)CC1 | C1CCOC(OC2CC[N-]C2)CC1 | 17.2 |
| C1CC[N]C2CCOCC2CC1 | C1CC[N-]C2CCOCC2CC1 | 20.6 |
| C1CCNC[N]C1 | C1CCNC[N-]C1 | 21.2 |